A distorted molecule: computed positions (Å), displacements from the relaxed shape (Å), forces (kJ/mol/Å, ±0.9) and work on the way back, half of force times distance (kJ/mol); atoms in the order of the SMILES, hydrogens last

C[S@@](=O)/C=C/C=C/C=C\O

atom x y z dx dy dz Fx Fy Fz work
C1 -2.991 1.468 2.537 0.000 0.000 0.000 -1.3 2.1 -1.8 0.0
S2 -2.883 1.678 0.752 0.000 0.000 0.000 -14.8 -5.4 7.8 0.0
O3 -1.990 2.835 0.513 0.000 0.000 0.000 2.2 -0.9 0.3 0.0
C4 -1.938 0.212 0.446 0.000 0.000 0.000 152.5 107.5 -67.1 0.0
C5 -0.683 0.405 -0.096 0.030 0.080 -0.013 -268.4 -566.2 120.9 27.5
C6 0.134 -0.792 -0.432 0.000 0.000 0.000 -6.9 142.0 1.3 0.0
C7 1.367 -0.631 -0.952 0.000 0.000 0.000 6.7 -11.7 -2.3 0.0
C8 2.247 -1.718 -1.306 0.000 0.000 0.000 1.5 -2.7 -0.3 0.0
C9 3.475 -1.588 -1.833 0.000 0.000 0.000 2.3 -0.1 -1.3 0.0
O10 4.116 -0.433 -2.139 0.000 0.000 0.000 -1.8 1.2 0.2 0.0
H11 -3.568 2.305 2.921 0.000 0.000 0.000 -0.9 1.1 1.4 0.0
H12 -1.981 1.476 2.940 0.000 0.000 0.000 1.1 -0.1 0.1 0.0
H13 -3.497 0.530 2.759 0.000 0.000 0.000 -0.9 -1.0 0.4 0.0
H14 -2.432 -0.732 0.640 0.000 0.000 0.000 21.5 -2.9 -9.9 0.0
H15 -0.337 1.330 -0.254 0.000 0.000 0.000 122.0 326.0 -56.7 0.0
H16 -0.246 -1.793 -0.263 0.000 0.000 0.000 -16.8 14.4 7.3 0.0
H17 1.706 0.391 -1.104 0.000 0.000 0.000 0.4 -2.8 -0.3 0.0
H18 1.900 -2.728 -1.134 0.000 0.000 0.000 0.1 1.4 -0.2 0.0
H19 4.086 -2.445 -2.069 0.000 0.000 0.000 0.4 -0.6 -0.1 0.0
H20 3.548 0.316 -1.940 0.000 0.000 0.000 1.1 -1.4 0.4 0.0

Sum of the work: 27.5 kJ/mol. Energy above the relaxed shape: 26.2 kJ/mol